**Effects of one substituent, computed (isolated molecules, 298.15 K, from a machine-learned potential, ±2 kJ/mol)**

Bond dissociation enthalpy

substituent	molecule	product	bond dissociation enthalpy (kJ/mol)
phenyl	CC(Cc1ccccc1)CC(F)(F)F	CC([CH]c1ccccc1)CC(F)(F)F + [H]	372.0
methylthio	CSCC(C)CC(F)(F)F	CS[CH]C(C)CC(F)(F)F + [H]	388.0
methoxycarbonyl	COC(=O)CC(C)CC(F)(F)F	COC(=O)[CH]C(C)CC(F)(F)F + [H]	396.6
carbamoyl	CC(CC(N)=O)CC(F)(F)F	CC([CH]C(N)=O)CC(F)(F)F + [H]	396.7
acetamido	CC(=O)NCC(C)CC(F)(F)F	CC(=O)N[CH]C(C)CC(F)(F)F + [H]	397.9
methoxy	COCC(C)CC(F)(F)F	CO[CH]C(C)CC(F)(F)F + [H]	398.9
acetoxy	CC(=O)OCC(C)CC(F)(F)F	CC(=O)O[CH]C(C)CC(F)(F)F + [H]	412.6
methyl	CCC(C)CC(F)(F)F	C[CH]C(C)CC(F)(F)F + [H]	413.8
methylsulfonyl	CC(CC(F)(F)F)CS(C)(=O)=O	CC([CH]S(C)(=O)=O)CC(F)(F)F + [H]	414.7
benzyl	CC(CCc1ccccc1)CC(F)(F)F	CC([CH]Cc1ccccc1)CC(F)(F)F + [H]	415.6
trifluoromethyl	CC(CC(F)(F)F)CC(F)(F)F	CC([CH]C(F)(F)F)CC(F)(F)F + [H]	426.6
H	CC(C)CC(F)(F)F	[CH2]C(C)CC(F)(F)F + [H]	427.3

Proton affinity

substituent	molecule	product	proton affinity (kJ/mol)
trifluoromethyl	Nc1cc(C(F)(F)F)no1	Nc1cc(C(F)(F)F)[nH+]o1	858.1
methylsulfonyl	CS(=O)(=O)c1cc(N)on1	CS(=O)(=O)c1cc(N)o[nH+]1	867.4
chloro	Nc1cc(Cl)no1	Nc1cc(Cl)[nH+]o1	879.9
carbamoyl	NC(=O)c1cc(N)on1	NC(=O)c1cc(N)o[nH+]1	883.0
4-nitrophenyl	Nc1cc(-c2ccc([N+](=O)[O-])cc2)no1	Nc1cc(-c2ccc([N+](=O)[O-])cc2)[nH+]o1	893.7
H	Nc1ccno1	Nc1cc[nH+]o1	896.9
ethynyl	C#Cc1cc(N)on1	C#Cc1cc(N)o[nH+]1	899.0
hydroxy	Nc1cc(O)no1	Nc1cc(O)[nH+]o1	899.6
propynyl	CC#Cc1cc(N)on1	CC#Cc1cc(N)o[nH+]1	921.6
2-oxopropyl	CC(=O)Cc1cc(N)on1	CC(=O)Cc1cc(N)o[nH+]1	937.3
4-aminophenyl	Nc1ccc(-c2cc(N)on2)cc1	Nc1ccc(-c2cc(N)o[nH+]2)cc1	956.2
dimethylamino	CN(C)c1cc(N)on1	CN(C)c1cc(N)o[nH+]1	963.0

substituent	molecule	product	proton affinity (kJ/mol)
cyano	CC(C)(C)c1nc(C#N)cs1	CC(C)(C)c1[nH+]c(C#N)cs1	885.2
hydroxy	CC(C)(C)c1nc(O)cs1	CC(C)(C)c1[nH+]c(O)cs1	927.0
ethynyl	C#Cc1csc(C(C)(C)C)n1	C#Cc1csc(C(C)(C)C)[nH+]1	935.9
acetyl	CC(=O)c1csc(C(C)(C)C)n1	CC(=O)c1csc(C(C)(C)C)[nH+]1	936.9
acetoxy	CC(=O)Oc1csc(C(C)(C)C)n1	CC(=O)Oc1csc(C(C)(C)C)[nH+]1	941.7
amino	CC(C)(C)c1nc(N)cs1	CC(C)(C)c1[nH+]c(N)cs1	942.4
methylthio	CSc1csc(C(C)(C)C)n1	CSc1csc(C(C)(C)C)[nH+]1	944.3
methoxy	COc1csc(C(C)(C)C)n1	COc1csc(C(C)(C)C)[nH+]1	948.9
phenyl	CC(C)(C)c1nc(-c2ccccc2)cs1	CC(C)(C)c1[nH+]c(-c2ccccc2)cs1	952.7
ethyl	CCc1csc(C(C)(C)C)n1	CCc1csc(C(C)(C)C)[nH+]1	952.8
hydroxymethyl	CC(C)(C)c1nc(CO)cs1	CC(C)(C)c1[nH+]c(CO)cs1	955.9
isopropyl	CC(C)c1csc(C(C)(C)C)n1	CC(C)c1csc(C(C)(C)C)[nH+]1	956.1